**Electron affinities of radicals, calculated (gas phase, 298.15 K, ±0.03 eV)**

| radical | anion | electron affinity (eV) |
| --- | --- | --- |
| C[C](CCCc1ccccc1)S(C)(=O)=O | C[C-](CCCc1ccccc1)S(C)(=O)=O | 1.960 |
| O=C([CH]Oc1ccccc1)CC(F)F | O=C([CH-]Oc1ccccc1)CC(F)F | 2.240 |
| [CH2]S(=O)(=O)C(C)CCCc1ccccc1 | [CH2-]S(=O)(=O)C(C)CCCc1ccccc1 | 2.287 |
| O=C([CH]C(F)F)COc1ccccc1 | O=C([CH-]C(F)F)COc1ccccc1 | 2.894 |